Calculated bond dissociation enthalpy by substituent (isolated molecules, 298.15 K, ±0.019 eV)

substituent	molecule	product	bond dissociation enthalpy (eV)
hydroxymethyl	CCCC(N)CCO	CCCC([NH])CCO + [H]	4.321
benzyl	CCCC(N)CCc1ccccc1	CCCC([NH])CCc1ccccc1 + [H]	4.334
isopropyl	CCCC(N)CC(C)C	CCCC([NH])CC(C)C + [H]	4.346
methylsulfonyl	CCCC(N)CS(C)(=O)=O	CCCC([NH])CS(C)(=O)=O + [H]	4.355
dimethylamino	CCCC(N)CN(C)C	CCCC([NH])CN(C)C + [H]	4.356
amino	CCCC(N)CN	CCCC([NH])CN + [H]	4.370
fluoro	CCCC(N)CF	CCCC([NH])CF + [H]	4.382
acetoxy	CCCC(N)COC(C)=O	CCCC([NH])COC(C)=O + [H]	4.386
chloro	CCCC(N)CCl	CCCC([NH])CCl + [H]	4.387
cyano	CCCC(N)CC#N	CCCC([NH])CC#N + [H]	4.394
carboxy	CCCC(N)CC(=O)O	CCCC([NH])CC(=O)O + [H]	4.421
methoxycarbonyl	CCCC(N)CC(=O)OC	CCCC([NH])CC(=O)OC + [H]	4.431